Distorted molecules: computed positions (Å) and forces (eV/Å, ±0.009); atoms in the order of the SMILES, hydrogens last

## Nc1ccc(/C=C(/O)Cc2ccc(N)cc2)cc1

Energy above the relaxed shape: 0.696 eV

Positions:
N1 0.574 -5.229 -2.419
C2 0.652 -3.831 -2.381
C3 -0.417 -3.050 -2.963
C4 -0.399 -1.684 -2.822
C5 0.617 -1.004 -2.174
C6 0.588 0.473 -2.027
C7 0.788 1.186 -0.927
O8 0.731 2.571 -1.057
C9 0.973 0.655 0.473
C10 0.120 1.369 1.424
C11 0.601 2.222 2.467
C12 -0.202 2.881 3.325
C13 -1.589 2.667 3.310
N14 -2.403 3.289 4.247
C15 -2.090 1.862 2.363
C16 -1.269 1.203 1.427
C17 1.614 -1.758 -1.617
C18 1.621 -3.126 -1.682
H19 1.535 -5.619 -2.337
H20 0.101 -5.580 -3.181
H21 -1.201 -3.552 -3.517
H22 -1.217 -1.121 -3.260
H23 0.307 1.038 -2.955
H24 0.595 2.976 -0.211
H25 2.053 0.839 0.747
H26 0.806 -0.385 0.426
H27 1.725 2.353 2.467
H28 0.248 3.507 4.078
H29 -2.031 4.118 4.596
H30 -3.356 3.441 3.912
H31 -3.191 1.665 2.260
H32 -1.686 0.516 0.693
H33 2.454 -1.229 -1.102
H34 2.467 -3.695 -1.300

Forces:
N1 2.953 0.731 2.052
C2 -2.205 1.169 -0.555
C3 1.392 -1.239 0.612
C4 -0.943 0.245 -0.832
C5 -0.187 1.193 0.629
C6 -0.641 -0.212 -1.960
C7 -0.360 1.046 0.427
O8 0.336 -0.892 -0.727
C9 2.234 1.362 -0.927
C10 -1.671 0.856 2.309
C11 2.672 -1.152 -2.535
C12 -0.581 0.294 1.130
C13 0.911 1.464 1.021
N14 -1.460 -1.056 -0.580
C15 -1.948 -2.237 -2.439
C16 0.467 -0.038 -0.027
C17 1.678 0.965 1.043
C18 0.689 -1.627 -0.358
H19 -1.310 0.073 -0.175
H20 -1.016 -0.818 -1.815
H21 -0.006 0.086 0.112
H22 0.079 0.038 0.029
H23 0.378 -0.460 1.020
H24 -0.131 0.109 0.759
H25 -0.889 -0.345 -0.119
H26 -0.225 -1.213 0.252
H27 -1.381 0.043 0.346
H28 -0.067 0.183 0.148
H29 0.644 1.412 0.678
H30 0.578 -0.154 0.267
H31 1.126 0.344 0.376
H32 -0.209 0.255 0.140
H33 -0.776 -0.609 -0.509
H34 -0.130 0.187 0.206

## Nc1ccc([C@H]2NC(=O)[C@@H]2c2cccs2)cc1

Energy above the relaxed shape: 10.344 eV

Positions:
N1 -1.762 -4.355 1.930
C2 -1.155 -3.277 1.548
C3 -0.398 -3.370 0.343
C4 0.223 -2.104 -0.199
C5 0.385 -1.083 0.572
C6 1.053 0.132 -0.054
N7 2.197 -0.267 -0.754
C8 1.969 0.585 -1.849
O9 2.162 1.128 -3.003
C10 0.308 0.928 -1.345
C11 0.010 2.402 -1.128
C12 0.605 3.404 -1.904
C13 0.129 4.512 -1.310
C14 -1.111 4.533 -0.326
S15 -1.409 2.723 -0.126
C16 -0.185 -0.976 1.761
C17 -1.093 -2.125 2.250
H18 -2.075 -4.795 1.248
H19 -2.557 -4.197 2.773
H20 -0.633 -4.152 -0.270
H21 1.000 -2.315 -1.041
H22 1.175 0.759 0.646
H23 3.085 -0.388 -0.682
H24 -0.320 0.269 -1.586
H25 1.489 3.332 -2.327
H26 0.396 5.450 -1.461
H27 -1.534 5.189 0.136
H28 -0.353 -0.120 2.334
H29 -1.597 -1.913 3.165

Forces:
N1 -2.126 1.795 11.844
C2 3.231 2.527 -2.330
C3 0.304 5.805 0.286
C4 0.691 -9.854 -2.619
C5 1.375 5.584 -0.311
C6 -3.210 -3.942 -2.181
N7 -4.031 3.410 -6.149
C8 -6.503 3.122 -4.897
O9 2.448 -3.041 4.554
C10 9.300 3.117 4.934
C11 -0.944 -3.912 -1.471
C12 -4.283 -1.592 5.128
C13 -6.442 2.049 4.178
C14 8.919 -11.317 -8.603
S15 1.974 2.740 -1.014
C16 -4.907 -4.150 3.241
C17 3.203 4.567 -0.637
H18 -3.875 -5.570 -7.172
H19 2.947 -0.709 -3.268
H20 0.131 -2.125 -1.640
H21 -2.007 0.751 0.963
H22 1.446 4.969 5.107
H23 6.873 -1.683 2.460
H24 -5.324 -4.636 -2.874
H25 3.685 -0.568 -2.561
H26 1.683 4.046 -1.096
H27 -4.683 7.468 5.037
H28 0.551 1.435 0.623
H29 -0.429 -0.288 0.467